# Computed acidities of C#CC=NCNC(C)=O (gas phase, 298.15 K, machine-learned potential, ±0.02 eV)

| ion formed | atom | deprotonation enthalpy (eV) |
| --- | --- | --- |
| C#CC=NC[N-]C(C)=O | N | 15.226 |
| [C-]#CC=NCNC(C)=O | C | 15.451 |
| C#CC=NCNC([CH2-])=O | C | 16.161 |